Calculated geometry (gas phase, Å, at the energy minimum)

32
C13H17NS
C -2.1539 1.2472 0.8048
H 0.6478 -3.4227 1.1866
H -2.8145 -0.3785 -2.6327
H -4.1078 0.5545 1.3414
H 4.1235 -2.4787 -0.1268
C -3.3598 0.6036 0.5622
H -0.0105 -0.9962 1.0594
S 1.0714 1.1692 1.4165
C 0.1438 2.0017 0.0596
H 2.9509 -0.6128 0.3140
H 0.9947 -4.1955 -0.3751
H 3.3306 -3.9844 -0.6032
H -1.9575 1.6769 1.7781
H -4.5433 -0.4881 -0.8625
H 1.3512 4.2343 -0.9532
H -0.0011 -2.7361 -0.3137
H -0.6715 0.7702 -2.1965
C 0.8583 -3.2396 0.1253
H 0.5360 5.4562 0.1696
N 2.0441 -2.4371 -0.0638
C -1.1764 1.3201 -0.1898
C 2.0116 -1.1452 0.4057
H 0.7565 1.9315 -0.8397
H 3.4264 -3.5378 1.1109
C 0.9438 -0.5066 0.9239
H -0.6818 3.6523 1.2668
C 0.6626 4.4301 -0.1419
C -0.0021 3.4394 0.4498
C -1.4283 0.7273 -1.4240
C 3.2961 -3.1493 0.0941
C -2.6359 0.0783 -1.6693
C -3.6052 0.0158 -0.6767

Structure: C=C[C@@H](S/C=C/N(C)C)c1ccccc1

32
C13H17NS
H 1.4306 0.9077 0.9541
C -0.3447 -1.3602 0.2002
C -1.5681 -1.4560 -3.7423
H -2.2316 -0.7228 -1.8983
S -0.1181 1.5038 -1.8905
C -1.3040 1.8947 0.6356
N -0.2639 2.0589 1.4985
H 0.1422 2.3472 3.5211
H -1.5412 1.9619 3.1441
H 2.4993 -0.9200 -1.5744
H 1.9964 -2.5293 2.3622
C 0.4766 -0.9929 -0.8667
C -0.5069 1.7413 2.8904
C 0.2023 -1.9047 1.3585
C 1.5745 -2.1009 1.4641
H 1.7350 2.3920 1.8786
C 1.8527 -1.2021 -0.7531
H -2.5397 -1.8154 -4.0478
H -0.7453 -1.5977 -4.4307
C -0.0678 -0.3350 -2.1043
H -1.4132 -1.2192 0.1327
C 1.1228 1.9478 1.0946
H -0.4482 -2.1838 2.1762
H -2.3992 1.7088 -1.0970
C -1.3914 1.7034 -0.7044
C -1.3891 -0.8574 -2.5660
C 2.3995 -1.7538 0.3981
H 3.4668 -1.9124 0.4643
H -0.3100 0.6853 3.1056
H 1.2869 2.4831 0.1666
H 0.6574 -0.4497 -2.9123
H -2.2606 1.9773 1.1423

Structure: C=C[C@@H](S/C=C\N(C)C)c1ccccc1

25
C8H15NO
H 1.0819 0.8964 -1.7663
H 0.1659 -1.6993 0.8570
H 2.1320 -1.0022 -0.5304
H 0.2592 2.2231 0.0870
H -2.2631 1.4736 2.4641
H -1.7203 -0.0043 0.6169
H 0.6156 0.9664 2.2896
H -2.4797 2.2476 1.0558
C -0.0294 0.1708 1.9060
C 0.8111 -0.8777 1.1855
H -1.1132 1.7935 -0.9354
H 2.1936 0.5208 0.3318
C -0.3628 1.3916 -0.2535
N -1.7724 1.8551 1.6648
H -0.5398 -0.2730 2.7641
C -1.0514 0.7912 0.9658
C 0.4407 -1.7990 -2.3831
C 0.5124 0.3788 -0.9850
O -1.5127 -0.5625 -1.8571
H 1.3634 -1.4559 -2.8499
H 0.7147 -2.5264 -1.6179
C -0.3094 -0.6557 -1.7424
C 1.5166 -0.2622 -0.0183
H 1.5456 -1.3085 1.8666
H -0.1984 -2.2820 -3.1156

Structure: CC(=O)[C@@H]1CCC[C@@H](N)C1

25
C8H15NO
H 1.3760 -0.0155 0.7842
H 1.8602 2.8867 -2.4044
C -1.1727 1.0910 0.6036
C -0.9848 -1.2866 1.3952
H -2.6333 0.0455 1.7963
C 1.6343 1.9052 -1.9990
O 0.4744 3.1029 -0.3099
H -0.6904 0.4827 -1.4028
H -1.8531 1.8802 0.2848
H -0.4265 -0.9942 2.2885
H 2.5527 1.4741 -1.5982
H -2.5419 -0.5028 0.1340
H 1.6028 -2.8496 0.0058
H 1.4897 -0.5578 -0.8878
C -0.1603 0.8059 -0.4971
H -0.5491 -1.9075 -0.5974
N 0.9620 -2.6000 0.7484
C 0.0162 -1.5858 0.2907
C 0.7871 -0.3273 -0.0834
H 0.4725 -3.4462 1.0099
H -1.5397 -2.1945 1.6443
C -1.9385 -0.1708 0.9844
C 0.6271 2.0452 -0.8812
H -0.6389 1.4777 1.4748
H 1.2742 1.2415 -2.7837

Structure: CC(=O)[C@@H]1CCC[C@H](N)C1

16
C5H8N2O
C 2.2592 -1.6063 1.4602
H -2.4333 2.0567 0.4562
C -0.0471 0.3219 -0.9137
O -0.9726 0.7163 0.0693
H -0.8822 -1.5185 0.6500
N 3.2618 -2.0762 1.7934
C 0.7115 -0.8730 -0.4110
H -2.2924 1.6049 -1.2572
H 0.6508 1.1366 -1.1390
H 1.4256 -1.2845 -1.1122
N 0.0347 -1.8770 0.4004
H -1.0958 2.6973 -0.5237
C 1.0274 -0.9848 1.0332
H 0.6580 -0.2022 1.6795
C -1.7359 1.8300 -0.3438
H -0.5696 0.0588 -1.8414

Structure: COC[C@@H]1N[C@H]1C#N